Electron affinities of radicals (computed, isolated molecules, 298.15 K, machine-learned potential, ±2 kJ/mol):

radical: anion, electron affinity (kJ/mol)
- [NH]CC1CC=CC(=O)C1: [NH-]CC1CC=CC(=O)C1, 119.0
- [NH]C1CC=CC(=O)C1: [NH-]C1CC=CC(=O)C1, 130.3
- CC1[CH]C(=O)C=CC1: CC1[CH-]C(=O)C=CC1, 164.2
- NCC1[CH]C(=O)C=CC1: NCC1[CH-]C(=O)C=CC1, 176.4
- NC1[CH]C(=O)C=CC1: NC1[CH-]C(=O)C=CC1, 179.8
- COC1[CH]C(=O)C=CC1: COC1[CH-]C(=O)C=CC1, 181.9
- O=C1[CH]C(CF)CC=C1: O=C1C=CCC(CF)[CH-]1, 194.3
- O=C1[CH]C(F)CC=C1: O=C1C=CCC(F)[CH-]1, 217.1